# Calculated geometry of COC(=O)COC(=O)/C=C/c1ccc(C#N)cc1, C13H11NO4 (isolated molecules, Å, at the energy minimum)

29
COC(=O)COC(=O)/C=C/c1ccc(C#N)cc1 C13H11NO4
H 2.78 0.33 -6.60
C -0.21 0.71 -1.38
O 1.33 0.42 -5.21
C 0.90 -0.05 -4.03
H 2.52 -1.20 -5.72
O 0.64 1.56 -1.52
H 0.63 1.35 0.97
H -1.80 -1.46 1.80
C 2.58 -0.12 -5.64
C 0.10 0.79 3.49
H -2.35 -2.14 4.10
H 0.78 1.60 3.31
C -0.21 0.41 4.79
H -1.18 0.25 -4.40
C -0.67 0.15 -0.10
H 3.36 0.13 -4.93
O -0.88 0.15 -2.41
C -0.13 0.59 1.05
C -0.43 0.58 -3.69
N -1.68 -1.37 7.43
C -1.41 -1.04 6.35
O 1.48 -0.87 -3.36
H -1.45 -0.60 -0.15
C -0.48 0.13 2.39
H -0.34 1.66 -3.73
C -1.67 -1.32 3.92
C -1.09 -0.65 5.01
C -1.36 -0.93 2.63
H 0.24 0.92 5.63

Rotational constants (GHz): 1.794, 0.115, 0.115